**Reaction energies (computed, gas phase, 298.15 K, ±2 kJ/mol)**

reaction: heat of reaction (kJ/mol), ΔG (kJ/mol), log10 K
CC(F)P(C)C + chlorine (ClCl) → CP(C)C(F)CCl + hydrogen chloride (Cl): -110, -109, 19.0
CC(F)P(C)C + chlorine (ClCl) → CP(C)C(C)(F)Cl + hydrogen chloride (Cl): -133, -129, 22.6
CC(F)S(C)(=O)=O + chlorine (ClCl) → CC(F)S(=O)(=O)CCl + hydrogen chloride (Cl): -94, -92, 16.1
CC(F)S(C)(=O)=O + chlorine (ClCl) → CC(F)(Cl)S(C)(=O)=O + hydrogen chloride (Cl): -119, -116, 20.3
CC(F)S(C)=O + chlorine (ClCl) → CS(=O)C(C)(F)Cl + hydrogen chloride (Cl): -127, -122, 21.4
CC(F)S(C)=O + chlorine (ClCl) → CC(F)S(=O)CCl + hydrogen chloride (Cl): -100, -98, 17.1
CC(F)[SiH3] + methane (C) → ethane (CC) + FC[SiH3]: 25, 22, -3.8
CC(F)[SiH3] + chlorine (ClCl) → CC(F)([SiH3])Cl + hydrogen chloride (Cl): -135, -131, 23.0
CC(F)c1ccncc1 + chlorine (ClCl) → CC(F)(Cl)c1ccncc1 + hydrogen chloride (Cl): -128, -124, 21.8
CC(F)c1ccncc1 + methane (C) → CCF + Cc1ccncc1: 19, 7, -1.3
CCC(F)CCOC + methane (C) → CCC(F)CC + dimethyl ether (COC): 25, 19, -3.3
CCC(F)CCOC + chlorine (ClCl) → CCC(F)CCOCCl + hydrogen chloride (Cl): -136, -133, 23.2
CCC(F)COC + chlorine (ClCl) → CCC(F)(Cl)COC + hydrogen chloride (Cl): -135, -130, 22.9
CCC(F)COC + methane (C) → CCC(C)F + dimethyl ether (COC): 16, 10, -1.8
CCC(F)OC + chlorine (ClCl) → COC(F)CCCl + hydrogen chloride (Cl): -119, -117, 20.5
CCC(F)OC + methane (C) → ethane (CC) + COC(C)F: 10, 7, -1.2